# Conformers, computed (isolated molecules, atoms numbered as in the SMILES, hydrogens last, machine-learned potential, ±0.1 kcal/mol)

## CNc1cccnc1S(=O)(=O)N[C@@H]1CNC[C@@H]2CCC[C@H]21

conformer: shape | energy above the lowest (kcal/mol)
1: C1-N2-C3-C4 7°; N7-C8-S9-O10 -154°; C8-S9-N12-C13 -65°; S9-N12-C13-C14 -91°; N12 on C13 equatorial; C18 on C17 equatorial; C20 on C21 equatorial; hydrogen bond N2-H···O10 1.95 Å | 0.00
2: C1-N2-C3-C4 8°; N7-C8-S9-O10 -157°; C8-S9-N12-C13 -76°; S9-N12-C13-C14 49°; N12 on C13 equatorial; C18 on C17 equatorial; C20 on C21 equatorial; hydrogen bond N2-H···O10 1.95 Å | 2.58
3: C1-N2-C3-C4 9°; N7-C8-S9-O10 74°; C8-S9-N12-C13 -64°; S9-N12-C13-C14 -90°; hydrogen bond N2-H···O11 1.95 Å | 4.99
4: C1-N2-C3-C4 9°; N7-C8-S9-O10 77°; C8-S9-N12-C13 166°; S9-N12-C13-C14 52°; N12 on C13 equatorial; C18 on C17 equatorial; C20 on C21 equatorial; hydrogen bond N2-H···O11 1.94 Å; hydrogen bond N12-H···N7 2.15 Å | 5.72

## CNc1cccnc1S(=O)(=O)N[C@@H]1CNC[C@H]2CCC[C@@H]21

1: C1-N2-C3-C4 9°; N7-C8-S9-O10 74°; C8-S9-N12-C13 -63°; S9-N12-C13-C14 -92°; N12 on C13 axial; C18 on C17 equatorial; C20 on C21 equatorial; hydrogen bond N2-H···O11 1.95 Å | 0.00
2: C1-N2-C3-C4 1°; N7-C8-S9-O10 -51°; C8-S9-N12-C13 -89°; S9-N12-C13-C14 -99°; N12 on C13 axial; C18 on C17 equatorial; C20 on C21 equatorial; hydrogen bond N2-H···O11 1.90 Å | 0.36
3: C1-N2-C3-C4 -9°; N7-C8-S9-O10 -74°; C8-S9-N12-C13 70°; S9-N12-C13-C14 -107°; N12 on C13 axial; C18 on C17 equatorial; C20 on C21 equatorial; hydrogen bond N2-H···O11 1.94 Å | 1.00
4: C1-N2-C3-C4 -9°; N7-C8-S9-O10 143°; C8-S9-N12-C13 -79°; S9-N12-C13-C14 -93°; N12 on C13 axial; C18 on C17 equatorial; C20 on C21 equatorial; hydrogen bond N2-H···O10 1.99 Å | 1.70

## CNc1cccnc1S(=O)(=O)N[C@@H]1CNC[C@H]2CCC[C@H]21

1: C1-N2-C3-C4 7°; N7-C8-S9-O10 -148°; C8-S9-N12-C13 -62°; S9-N12-C13-C14 -98°; N12 on C13 axial; C18 on C17 equatorial; C20 on C21 axial; hydrogen bond N2-H···O10 1.98 Å | 0.00
2: C1-N2-C3-C4 -7°; N7-C8-S9-O10 -72°; C8-S9-N12-C13 67°; S9-N12-C13-C14 -111°; N12 on C13 equatorial; C18 on C17 axial; C20 on C21 equatorial; hydrogen bond N2-H···O11 1.94 Å | 0.40
3: C1-N2-C3-C4 -8°; N7-C8-S9-O10 150°; C8-S9-N12-C13 62°; S9-N12-C13-C14 -145°; N12 on C13 axial; C18 on C17 equatorial; C20 on C21 axial; hydrogen bond N2-H···O10 1.97 Å | 1.10
4: C1-N2-C3-C4 8°; N7-C8-S9-O10 -157°; C8-S9-N12-C13 -74°; S9-N12-C13-C14 47°; N12 on C13 equatorial; C18 on C17 axial; C20 on C21 equatorial; hydrogen bond N2-H···O10 1.94 Å | 2.02
5: C1-N2-C3-C4 11°; N7-C8-S9-O10 -172°; C8-S9-N12-C13 -71°; S9-N12-C13-C14 -101°; N12 on C13 axial; C18 on C17 equatorial; C20 on C21 axial; hydrogen bond N2-H···O10 1.88 Å | 2.99

## CNc1cccnn1

1: C1-N2-C3-C4 18° | 0.00
2: C1-N2-C3-C4 -170° | 0.01